Geometry, computed (gas phase, Å, at the energy minimum):

CCC(=O)c1sc(CN)c2c1[C@H](C[C@@H](O)CN)S[C@@H](C)C2, C15H24N2O2S2

Rotational constants (GHz): 0.284, 0.212, 0.132

45
C15H24N2O2S2
C 3.6362 1.0546 3.7253
C 2.9208 1.6997 2.5530
C 1.8334 0.8153 1.9773
O 1.6062 -0.2887 2.4418
C 1.0551 1.3393 0.8423
S 1.4482 2.8545 0.1273
C 0.1660 2.7410 -0.9922
C -0.0956 3.8525 -1.9603
N -1.3462 4.5326 -1.6179
C -0.5608 1.5838 -0.8261
C -0.0481 0.7705 0.2246
C -0.6051 -0.5781 0.5924
C 0.2422 -1.6987 -0.0260
C -0.1925 -3.1100 0.3460
O -1.2998 -3.5531 -0.4345
C 0.9177 -4.1058 0.0899
N 0.4840 -5.4354 0.5015
S -2.3775 -0.6584 0.1864
C -2.2644 -0.1583 -1.5525
C -3.6276 -0.3337 -2.1994
C -1.7904 1.2845 -1.6377
H 4.4024 1.7226 4.1140
H 4.1070 0.1209 3.4269
H 2.9359 0.8254 4.5252
H 2.4648 2.6492 2.8451
H 3.6217 1.9404 1.7489
H 0.7770 4.5140 -1.9869
H -0.2089 3.4330 -2.9617
H -1.5198 5.2905 -2.2653
H -1.2716 4.9414 -0.6952
H -0.5678 -0.6929 1.6751
H 1.2611 -1.5398 0.3325
H 0.2589 -1.6117 -1.1147
H -0.4507 -3.1502 1.4108
H -2.0284 -2.9473 -0.2535
H 1.1890 -4.0372 -0.9719
H 1.7886 -3.8192 0.6800
H -0.3735 -5.6589 0.0131
H 1.1694 -6.1290 0.2372
H -1.5453 -0.8235 -2.0339
H -4.3772 0.2615 -1.6775
H -3.5917 -0.0001 -3.2367
H -3.9405 -1.3761 -2.1830
H -2.5958 1.9420 -1.3026
H -1.6062 1.5370 -2.6869

Br/C=C/[C@H]1C[C@H]1C1CCC1, C9H13Br

Rotational constants (GHz): 1.596, 0.389, 0.337

23
C9H13Br
Br -2.1649 2.1092 -3.2858
C -0.5428 1.4807 -2.5590
C -0.3411 0.1987 -2.2748
C 0.9102 -0.3295 -1.6853
C 1.8591 0.5334 -0.9020
C 1.0416 -0.5068 -0.1856
C -0.0619 -0.0875 0.7309
C 0.2352 0.0419 2.2435
C -1.1750 -0.5248 2.5196
C -1.1655 -1.1098 1.0902
H 0.1851 2.2612 -2.4037
H -1.1289 -0.5166 -2.4823
H 1.3672 -1.1175 -2.2703
H 2.9170 0.3663 -1.0342
H 1.5805 1.5635 -0.7307
H 1.5674 -1.4022 0.1243
H -0.5234 0.8325 0.3668
H 0.4851 1.0260 2.6342
H 1.0080 -0.6675 2.5421
H -1.9088 0.2740 2.6131
H -1.2921 -1.2144 3.3517
H -0.7634 -2.1239 1.0831
H -2.0885 -1.0867 0.5141

Br/C=C\[C@H]1C[C@H]1C1CCC1, C9H13Br

Rotational constants (GHz): 2.169, 0.353, 0.326

23
C9H13Br
Br 1.1129 3.2256 -2.9804
C 1.9252 1.7287 -2.1674
C 1.2493 0.6783 -1.7064
C -0.2036 0.4802 -1.7433
C -0.7607 -0.9244 -1.8316
C -0.9228 -0.1488 -0.5626
C -0.1879 -0.5397 0.6798
C 0.0868 0.5358 1.7563
C -0.1746 -0.5418 2.8312
C -0.9417 -1.3498 1.7617
H 2.9976 1.8134 -2.1159
H 1.8536 -0.1074 -1.2665
H -0.7538 1.2459 -2.2697
H -0.0411 -1.7316 -1.8246
H -1.6178 -1.0823 -2.4682
H -1.9084 0.2631 -0.3798
H 0.7428 -1.0542 0.4325
H 1.0525 1.0368 1.7426
H -0.7042 1.2865 1.7508
H 0.7482 -1.0448 3.1165
H -0.7107 -0.2470 3.7299
H -0.8407 -2.4331 1.7557
H -2.0010 -1.0895 1.7593